Geometry (calculated, isolated molecules, Å, at the energy minimum)

CC(C)(c1cccc(OC(=O)[C@@H]2CCC[C@H]3C[C@H]32)c1)c1cnc[nH]1, C20H24N2O2

Rotational constants (GHz): 0.393, 0.130, 0.112

48
CC(C)(c1cccc(OC(=O)[C@@H]2CCC[C@H]3C[C@H]32)c1)c1cnc[nH]1 C20H24N2O2
C -4.93 1.35 0.13
C -3.52 0.87 0.49
C -3.19 1.35 1.91
C -2.46 1.42 -0.47
C -2.72 2.44 -1.37
C -1.70 2.93 -2.20
C -0.42 2.41 -2.12
C -0.17 1.38 -1.22
O 1.10 0.83 -1.22
C 1.77 0.70 -0.04
O 1.34 1.09 1.01
C 3.07 -0.02 -0.27
C 2.77 -1.47 -0.67
C 4.06 -2.28 -0.73
C 4.66 -2.43 0.67
C 4.78 -1.11 1.40
C 5.47 0.06 0.76
C 3.97 0.08 0.95
C -1.17 0.88 -0.40
C -3.49 -0.63 0.45
C -3.40 -1.59 1.43
N -3.43 -2.86 0.87
C -3.53 -2.66 -0.42
N -3.57 -1.34 -0.73
H -5.65 0.89 0.81
H -5.02 2.43 0.23
H -5.21 1.07 -0.89
H -3.93 0.97 2.62
H -2.20 1.01 2.22
H -3.21 2.44 1.94
H -3.70 2.87 -1.45
H -1.91 3.72 -2.90
H 0.38 2.77 -2.75
H 3.54 0.47 -1.13
H 2.26 -1.48 -1.63
H 2.10 -1.92 0.07
H 3.87 -3.27 -1.15
H 4.77 -1.79 -1.40
H 5.63 -2.92 0.62
H 4.00 -3.08 1.25
H 4.91 -1.20 2.47
H 6.07 0.70 1.39
H 5.83 -0.07 -0.25
H 3.59 0.73 1.73
H -0.96 0.07 0.28
H -3.32 -1.45 2.49
H -3.57 -3.43 -1.17
H -3.58 -0.94 -1.65

CC(C)(c1ccccn1)[C@@H](C=O)NN, C10H15N3O

Rotational constants (GHz): 0.980, 0.561, 0.502

29
CC(C)(c1ccccn1)[C@@H](C=O)NN C10H15N3O
C 2.04 -1.02 -0.52
C 1.00 -0.19 0.25
C 1.49 -0.03 1.68
C -0.35 -0.89 0.17
C -1.08 -1.29 1.28
C -2.31 -1.90 1.09
C -2.78 -2.09 -0.20
C -1.99 -1.64 -1.25
N -0.80 -1.06 -1.08
C 0.86 1.22 -0.38
C 0.56 1.21 -1.87
O -0.32 1.88 -2.36
N -0.09 2.03 0.35
N 0.14 3.41 0.07
H 1.68 -1.28 -1.52
H 2.98 -0.48 -0.61
H 2.23 -1.95 0.01
H 2.48 0.45 1.68
H 1.60 -1.00 2.17
H 0.82 0.59 2.27
H -0.70 -1.13 2.28
H -2.90 -2.23 1.94
H -3.73 -2.55 -0.40
H -2.32 -1.75 -2.28
H 1.84 1.71 -0.28
H 1.23 0.62 -2.52
H -1.02 1.77 0.02
H -0.26 3.94 0.82
H -0.32 3.67 -0.80

CC(C)(c1ccoc1)[C@@H](Br)S(N)(=O)=O, C8H12BrNO3S

Rotational constants (GHz): 0.787, 0.366, 0.307

26
CC(C)(c1ccoc1)[C@@H](Br)S(N)(=O)=O C8H12BrNO3S
C 0.51 0.58 -1.82
C 0.14 -0.18 -0.55
C -0.62 -1.46 -0.95
C 1.38 -0.58 0.21
C 1.44 -1.41 1.38
C 2.75 -1.50 1.71
O 3.51 -0.79 0.85
C 2.66 -0.23 -0.06
C -0.72 0.66 0.43
Br 0.16 2.33 0.91
S -2.42 1.02 -0.10
N -3.05 2.02 1.00
O -3.13 -0.21 0.03
O -2.36 1.73 -1.33
H -0.39 0.87 -2.37
H 1.12 -0.06 -2.46
H 1.08 1.48 -1.60
H -0.98 -2.01 -0.08
H -1.47 -1.24 -1.59
H 0.07 -2.10 -1.50
H 0.62 -1.90 1.89
H 3.27 -2.01 2.50
H 3.12 0.37 -0.82
H -0.84 0.12 1.37
H -2.60 2.92 1.07
H -3.24 1.58 1.89

CC(C)(c1ccoc1C(F)F)[C@@](C=O)(CC(N)=O)OC(F)(F)F, C13H14F5NO4

Rotational constants (GHz): 0.357, 0.223, 0.184

37
CC(C)(c1ccoc1C(F)F)[C@@](C=O)(CC(N)=O)OC(F)(F)F C13H14F5NO4
C 1.41 -0.46 -1.51
C 0.17 -0.49 -0.61
C -1.04 -0.80 -1.50
C 0.39 -1.57 0.44
C 1.67 -2.08 0.84
C 1.44 -3.03 1.77
O 0.12 -3.17 1.99
C -0.51 -2.27 1.19
C -1.99 -2.29 1.31
F -2.35 -2.24 2.61
F -2.49 -3.46 0.82
C -0.04 0.89 0.10
C 1.16 1.16 1.01
O 2.02 1.97 0.76
C -0.40 2.07 -0.81
C 0.40 2.32 -2.08
N 1.60 2.92 -1.93
O -0.07 2.04 -3.17
O -1.16 0.62 0.99
C -1.69 1.60 1.75
F -0.75 2.40 2.28
F -2.35 1.03 2.74
F -2.54 2.38 1.08
H 2.30 -0.08 -1.01
H 1.24 0.14 -2.40
H 1.62 -1.48 -1.84
H -1.98 -0.70 -0.98
H -1.05 -0.12 -2.36
H -0.96 -1.82 -1.87
H 2.64 -1.78 0.47
H 2.09 -3.68 2.34
H -2.47 -1.47 0.79
H 1.19 0.55 1.92
H -1.42 1.92 -1.14
H -0.37 2.98 -0.21
H 2.16 3.05 -2.75
H 2.02 2.95 -1.02